Computed bond dissociation enthalpies of N#CCNC(=O)OCCN (isolated molecules, 298.15 K, from a machine-learned potential, ±0.5 kcal/mol)

| bond | radicals formed | bond dissociation enthalpy (kcal/mol) |
| --- | --- | --- |
| C-C | [C]#N + [CH2]NC(=O)OCCN | 110.4 |
| C-N | [CH2]C#N + [NH]C(=O)OCCN | 85.2 |
| C-N | N#CC[NH] + NCCO[C]=O | 101.0 |
| C-O | N#CCN[C]=O + NCC[O] | 100.5 |
| C-O | N#CCNC([O])=O + [CH2]CN | 92.4 |
| C-C | [CH2]OC(=O)NCC#N + [CH2]N | 83.3 |
| C-N | [CH2]COC(=O)NCC#N + [NH2] | 86.9 |
| C-H | N#C[CH]NC(=O)OCCN + [H] | 84.7 |
| N-H | N#CC[N]C(=O)OCCN + [H] | 109.1 |
| C-H | N#CCNC(=O)O[CH]CN + [H] | 99.5 |
| C-H | N#CCNC(=O)OC[CH]N + [H] | 88.4 |
| N-H | N#CCNC(=O)OCC[NH] + [H] | 100.4 |